# Proton affinities (computed, isolated molecules, 298.15 K, ±3 kJ/mol)

## N#Cc1ccc2ccc(C(N)=O)cc2n1

| ion formed | atom | proton affinity (kJ/mol) |
| --- | --- | --- |
| N#Cc1ccc2ccc(C(N)=O)cc2[nH+]1 | N | 890 |
| N#Cc1ccc2ccc(C(N)=[OH+])cc2n1 | O | 867 |
| [NH+]#Cc1ccc2ccc(C(N)=O)cc2n1 | N | 804 |

## N#Cc1ccc2ccc(C3CC3)cc2n1

| ion formed | atom | proton affinity (kJ/mol) |
| --- | --- | --- |
| N#Cc1ccc2ccc(C3CC3)cc2[nH+]1 | N | 919 |
| [NH+]#Cc1ccc2ccc(C3CC3)cc2n1 | N | 825 |

## N#Cc1ccc2ccc(C3CC3)nc2c1

| ion formed | atom | proton affinity (kJ/mol) |
| --- | --- | --- |
| N#Cc1ccc2ccc(C3CC3)[nH+]c2c1 | N | 935 |
| [NH+]#Cc1ccc2ccc(C3CC3)nc2c1 | N | 829 |